Enthalpies of homolysis, calculated (gas phase, 298.15 K, from a machine-learned potential, ±0.02 eV)

Cc1cccc(CCC(C)C)c1

bond: radicals formed, enthalpy of homolysis (eV)
C-H: Cc1[c]ccc(CCC(C)C)c1 + hydrogen atom ([H]), 4.891
C-H: Cc1cc[c]c(CCC(C)C)c1 + hydrogen atom ([H]), 4.886
C-H: Cc1c[c]cc(CCC(C)C)c1 + hydrogen atom ([H]), 4.869
C-H: Cc1[c]c(CCC(C)C)ccc1 + hydrogen atom ([H]), 4.866
C-C: methyl radical ([CH3]) + CC(C)CCc1c[c]ccc1, 4.463
C-C: Cc1c[c]ccc1 + [CH2]CC(C)C, 4.453
C-H: [CH2]C(C)CCc1cccc(C)c1 + hydrogen atom ([H]), 4.408
C-H: Cc1cccc(C[CH]C(C)C)c1 + hydrogen atom ([H]), 4.306
C-H: C[C](C)CCc1cccc(C)c1 + hydrogen atom ([H]), 4.173
C-H: [CH2]c1cccc(CCC(C)C)c1 + hydrogen atom ([H]), 3.877
C-C: C[CH]CCc1cccc(C)c1 + methyl radical ([CH3]), 3.827
C-C: [CH2]Cc1cccc(C)c1 + isopropyl radical (C[CH]C), 3.816
C-H: Cc1cccc([CH]CC(C)C)c1 + hydrogen atom ([H]), 3.790
C-C: [CH2]c1cccc(C)c1 + [CH2]C(C)C, 3.349

Cc1cccc(CCC(N)=O)c1

C-H: Cc1[c]ccc(CCC(N)=O)c1 + hydrogen atom ([H]), 4.888
C-H: Cc1cc[c]c(CCC(N)=O)c1 + hydrogen atom ([H]), 4.882
N-H: Cc1cccc(CCC([NH])=O)c1 + hydrogen atom ([H]), 4.870
C-H: Cc1c[c]cc(CCC(N)=O)c1 + hydrogen atom ([H]), 4.870
C-H: Cc1[c]c(CCC(N)=O)ccc1 + hydrogen atom ([H]), 4.870
C-C: Cc1c[c]ccc1 + [CH2]CC(N)=O, 4.491
C-C: methyl radical ([CH3]) + NC(=O)CCc1c[c]ccc1, 4.470
C-N: Cc1cccc(CC[C]=O)c1 + amino radical ([NH2]), 4.291
C-H: Cc1cccc(C[CH]C(N)=O)c1 + hydrogen atom ([H]), 4.103
C-H: [CH2]c1cccc(CCC(N)=O)c1 + hydrogen atom ([H]), 3.883
C-C: [CH2]Cc1cccc(C)c1 + N[C]=O, 3.842
C-H: Cc1cccc([CH]CC(N)=O)c1 + hydrogen atom ([H]), 3.810
C-C: [CH2]c1cccc(C)c1 + [CH2]C(N)=O, 3.257

Cc1cccc(CCCN)c1

C-H: Cc1[c]ccc(CCCN)c1 + hydrogen atom ([H]), 4.885
C-H: Cc1cc[c]c(CCCN)c1 + hydrogen atom ([H]), 4.884
C-H: Cc1[c]c(CCCN)ccc1 + hydrogen atom ([H]), 4.866
C-H: Cc1c[c]cc(CCCN)c1 + hydrogen atom ([H]), 4.865
C-C: Cc1c[c]ccc1 + [CH2]CCN, 4.468
C-C: methyl radical ([CH3]) + NCCCc1c[c]ccc1, 4.455
C-H: Cc1cccc(C[CH]CN)c1 + hydrogen atom ([H]), 4.312
N-H: Cc1cccc(CCC[NH])c1 + hydrogen atom ([H]), 4.305
C-H: Cc1cccc(CC[CH]N)c1 + hydrogen atom ([H]), 3.996
C-H: [CH2]c1cccc(CCCN)c1 + hydrogen atom ([H]), 3.874
C-H: Cc1cccc([CH]CCN)c1 + hydrogen atom ([H]), 3.811
C-N: [CH2]CCc1cccc(C)c1 + amino radical ([NH2]), 3.728
C-C: [CH2]Cc1cccc(C)c1 + [CH2]N, 3.598
C-C: [CH2]c1cccc(C)c1 + [CH2]CN, 3.379

Cc1cccc(CCCc2ccccc2)c1

C-H: Cc1cccc(CCCc2cc[c]cc2)c1 + hydrogen atom ([H]), 4.893
C-H: Cc1[c]ccc(CCCc2ccccc2)c1 + hydrogen atom ([H]), 4.888
C-H: Cc1cc[c]c(CCCc2ccccc2)c1 + hydrogen atom ([H]), 4.876
C-H: Cc1cccc(CCCc2c[c]ccc2)c1 + hydrogen atom ([H]), 4.871
C-H: Cc1c[c]cc(CCCc2ccccc2)c1 + hydrogen atom ([H]), 4.868
C-H: Cc1cccc(CCCc2[c]cccc2)c1 + hydrogen atom ([H]), 4.862
C-H: Cc1[c]c(CCCc2ccccc2)ccc1 + hydrogen atom ([H]), 4.861
C-C: [CH2]CCc1cccc(C)c1 + phenyl radical ([c]1ccccc1), 4.493
C-C: Cc1c[c]ccc1 + [CH2]CCc1ccccc1, 4.489
C-C: methyl radical ([CH3]) + [c]1cccc(CCCc2ccccc2)c1, 4.468
C-H: Cc1cccc(C[CH]Cc2ccccc2)c1 + hydrogen atom ([H]), 4.311
C-H: [CH2]c1cccc(CCCc2ccccc2)c1 + hydrogen atom ([H]), 3.875
C-H: Cc1cccc(CC[CH]c2ccccc2)c1 + hydrogen atom ([H]), 3.833
C-H: Cc1cccc([CH]CCc2ccccc2)c1 + hydrogen atom ([H]), 3.831
C-C: [CH2]Cc1cccc(C)c1 + benzyl radical ([CH2]c1ccccc1), 3.411
C-C: [CH2]c1cccc(C)c1 + [CH2]Cc1ccccc1, 3.410

Cc1cccc(CC[N+](=O)[O-])c1

C-H: Cc1[c]ccc(CC[N+](=O)[O-])c1 + hydrogen atom ([H]), 4.896
C-H: Cc1cc[c]c(CC[N+](=O)[O-])c1 + hydrogen atom ([H]), 4.890
C-H: Cc1c[c]cc(CC[N+](=O)[O-])c1 + hydrogen atom ([H]), 4.883
C-H: Cc1[c]c(CC[N+](=O)[O-])ccc1 + hydrogen atom ([H]), 4.877
C-C: Cc1c[c]ccc1 + [CH2]C[N+](=O)[O-], 4.522
C-C: methyl radical ([CH3]) + O=[N+]([O-])CCc1c[c]ccc1, 4.489
C-H: Cc1cccc(C[CH][N+](=O)[O-])c1 + hydrogen atom ([H]), 4.206
C-H: [CH2]c1cccc(CC[N+](=O)[O-])c1 + hydrogen atom ([H]), 3.893
C-H: Cc1cccc([CH]C[N+](=O)[O-])c1 + hydrogen atom ([H]), 3.864
C-C: [CH2]c1cccc(C)c1 + [CH2][N+](=O)[O-], 3.424
C-N: [CH2]Cc1cccc(C)c1 + O=[N+][O-], 2.721

ClCCc1cccc(Cc2ccccc2)c1

C-H: ClCCc1cccc(Cc2cc[c]cc2)c1 + hydrogen atom ([H]), 4.898
C-H: ClCCc1cc[c]c(Cc2ccccc2)c1 + hydrogen atom ([H]), 4.897
C-H: ClCCc1[c]ccc(Cc2ccccc2)c1 + hydrogen atom ([H]), 4.894
C-H: ClCCc1[c]c(Cc2ccccc2)ccc1 + hydrogen atom ([H]), 4.888
C-H: ClCCc1c[c]cc(Cc2ccccc2)c1 + hydrogen atom ([H]), 4.881
C-H: ClCCc1cccc(Cc2[c]cccc2)c1 + hydrogen atom ([H]), 4.880
C-H: ClCCc1cccc(Cc2c[c]ccc2)c1 + hydrogen atom ([H]), 4.876
C-C: [CH2]CCl + [c]1cccc(Cc2ccccc2)c1, 4.455
C-H: Cl[CH]Cc1cccc(Cc2ccccc2)c1 + hydrogen atom ([H]), 4.256
C-C: ClCCc1c[c]ccc1 + benzyl radical ([CH2]c1ccccc1), 3.938
C-C: [CH2]c1cccc(CCCl)c1 + phenyl radical ([c]1ccccc1), 3.931
C-H: ClC[CH]c1cccc(Cc2ccccc2)c1 + hydrogen atom ([H]), 3.819
C-Cl: chlorine atom ([Cl]) + [CH2]Cc1cccc(Cc2ccccc2)c1, 3.712
C-H: ClCCc1cccc([CH]c2ccccc2)c1 + hydrogen atom ([H]), 3.605
C-C: [CH2]Cl + [CH2]c1cccc(Cc2ccccc2)c1, 3.330